# Calculated bond dissociation enthalpies of C=CC(N)CC(C=C)c1ccco1 (gas phase, 298.15 K, machine-learned potential, ±0.6 kcal/mol)

| bond | radicals formed | bond dissociation enthalpy (kcal/mol) |
| --- | --- | --- |
| C-C | [CH]=C (vinyl radical) + C=CC(C[CH]N)c1ccco1 | 93.8 |
| C-N | C=C[CH]CC(C=C)c1ccco1 + [NH2] (amino radical) | 73.2 |
| C-C | C=C[CH]N + [CH2]C(C=C)c1ccco1 | 69.9 |
| C-C | [CH2]C(N)C=C + C=C[CH]c1ccco1 | 65.4 |
| C-C | C=CC(N)C[CH]c1ccco1 + [CH]=C (vinyl radical) | 84.6 |
| C-C | C=C[CH]CC(N)C=C + [c]1ccco1 | 97.2 |
| C-H | [CH]=CC(N)CC(C=C)c1ccco1 + [H] (hydrogen atom) | 111.1 |
| C-H | C=[C]C(N)CC(C=C)c1ccco1 + [H] (hydrogen atom) | 107.9 |
| C-H | C=C[C](N)CC(C=C)c1ccco1 + [H] (hydrogen atom) | 76.9 |
| N-H | C=CC([NH])CC(C=C)c1ccco1 + [H] (hydrogen atom) | 100.7 |
| C-H | C=CC(N)[CH]C(C=C)c1ccco1 + [H] (hydrogen atom) | 100.9 |
| C-H | C=C[C](CC(N)C=C)c1ccco1 + [H] (hydrogen atom) | 77.4 |
| C-H | C=[C]C(CC(N)C=C)c1ccco1 + [H] (hydrogen atom) | 108.0 |
| C-H | [CH]=CC(CC(N)C=C)c1ccco1 + [H] (hydrogen atom) | 111.2 |
| C-H | C=CC(N)CC(C=C)c1[c]cco1 + [H] (hydrogen atom) | 120.1 |
| C-H | C=CC(N)CC(C=C)c1c[c]co1 + [H] (hydrogen atom) | 119.7 |
| C-H | C=CC(N)CC(C=C)c1cc[c]o1 + [H] (hydrogen atom) | 119.5 |